**Geometry, calculated (isolated molecules, Å, at the energy minimum)**

47
C15H23BN4O4
C 1.219 -2.743 0.310
H 1.598 -0.095 0.822
H 1.103 -0.734 -1.939
H -3.197 -0.350 0.519
C -1.254 -2.694 0.776
H -1.501 5.904 1.066
H 4.428 -1.958 -0.800
H 1.851 1.360 -0.092
C -0.987 3.590 0.339
H -1.035 -3.567 1.386
H -0.976 1.472 0.553
H -0.339 0.905 -2.642
C 3.497 -1.679 -0.301
H 3.264 -0.071 -1.723
H -2.222 -2.831 0.299
O -2.116 3.186 2.553
C -0.162 -2.402 -0.257
C 1.824 0.274 -0.177
C 0.043 3.600 -1.550
H 3.694 -1.760 0.773
O -0.849 -0.374 0.729
H 0.518 3.990 -2.433
C -1.305 -1.429 1.617
H -2.555 -0.268 2.680
N -0.522 4.405 -0.602
N 0.300 1.123 -1.892
H 1.124 -3.761 0.692
H -2.536 3.622 3.298
O -3.566 -0.982 1.152
C -1.621 -0.844 -1.462
N -2.590 -1.144 2.168
C 3.191 -0.223 -0.643
C 0.700 -0.079 -1.164
H -0.320 -2.978 -1.170
C 2.419 -2.703 -0.659
H -3.420 -0.731 -2.841
H 3.969 0.398 -0.197
H 2.078 -2.552 -1.686
C -0.463 -0.909 -0.549
H 2.886 -3.688 -0.652
C -2.574 -0.780 -2.200
H -0.619 -1.452 2.465
C -0.097 2.276 -1.198
O -1.864 5.422 1.816
H 1.424 -2.126 1.187
N -0.758 2.291 0.000
B -1.684 4.090 1.626

Structure: C#C[C@@]12O[C@@H](NO)C[C@@H]1CCCCC[C@@H]2Nc1cnc(B(O)O)[nH]1

47
C15H23BN4O4
C 1.623 1.666 0.242
N -3.086 -1.906 0.771
H 1.057 -1.189 -5.833
H -0.011 1.645 2.899
H 3.478 0.175 2.677
C 0.062 0.588 3.160
N -0.694 0.161 -2.700
H -1.460 -0.285 -2.226
H 2.289 -0.487 1.592
H -0.349 2.143 0.971
O -1.975 -2.765 0.978
O -1.543 -2.228 -4.371
H -1.686 -2.945 -4.992
H -1.306 -2.528 0.318
H -2.531 -0.814 3.040
N -0.401 1.948 -1.058
H -2.425 0.867 2.493
C 0.105 1.472 0.239
C 1.057 -1.899 -0.556
H 1.809 2.179 -3.023
H -3.627 0.030 0.657
H -0.519 0.477 4.079
O -1.717 -0.095 -0.026
C -0.006 1.238 -2.206
N 1.028 0.463 -4.048
H 1.981 2.436 2.232
H 2.067 0.920 -0.420
C -0.043 -0.288 -3.806
H -0.349 -1.311 2.269
C 2.387 1.669 1.566
C 2.466 0.325 2.298
O 0.326 -1.814 -5.765
C 1.051 1.415 -3.067
C -2.722 -0.525 0.905
C 0.433 -1.006 -0.037
C 1.504 0.216 3.475
H 1.528 -0.802 3.871
H 3.398 1.998 1.323
C -0.634 -0.271 2.108
C -2.152 -0.164 2.256
H -1.409 1.991 -1.020
H 1.627 -2.662 -1.027
H -3.420 -2.079 -0.172
B -0.439 -1.494 -4.691
H 1.778 2.633 -0.238
H 1.853 0.871 4.277
C -0.403 0.031 0.585

Structure: C#C[C@@]12O[C@@H](NO)C[C@@H]1CCCCC[C@H]2Nc1cnc(B(O)O)[nH]1

48
C16H24BBrFNO3S
C 1.181 -2.173 -1.397
C -3.434 -0.618 -0.446
H 3.139 -0.842 4.460
C -2.981 0.555 -2.609
H -3.810 1.961 0.434
H -1.421 -0.351 1.104
C 2.086 -1.371 -0.469
C -3.878 1.782 -0.639
C -0.185 0.235 -1.220
H 4.498 -3.380 3.425
S -0.492 -1.530 -1.578
O 2.746 -1.594 2.579
H 4.515 -0.878 3.364
H -4.006 0.325 -2.902
H 1.877 1.506 -4.041
H -3.690 2.723 -1.153
H 0.615 -1.604 1.067
C 1.272 1.175 -3.233
H -0.912 4.100 -1.911
H -0.675 2.578 -2.657
C -1.274 2.554 -0.698
C 4.006 -2.800 4.203
C 0.595 0.784 -2.314
H 3.117 -3.339 4.525
C 0.426 0.324 0.219
H -1.041 1.342 1.554
H 2.169 1.429 1.886
H -4.896 1.469 -0.872
H 2.886 -2.030 -0.135
H -4.424 -0.825 -0.854
O 2.553 0.736 2.429
N -1.112 3.114 -1.928
H -2.340 -0.238 -2.991
C -1.452 1.017 -0.625
Br 2.093 -2.467 -3.115
C -0.970 0.583 0.782
H -2.807 -1.484 -0.638
O -1.408 3.236 0.299
H 4.684 -2.710 5.051
H -3.543 -0.504 0.632
C 1.286 -0.813 0.720
H 2.544 -0.551 -1.022
C 3.634 -1.432 3.689
F 1.170 1.520 0.249
H 1.040 -3.182 -1.017
B 2.233 -0.498 1.965
C -2.911 0.675 -1.084
H -2.702 1.491 -3.091

Structure: C#C[C@@]12S[C@@H](Br)C[C@@H](B(O)OCC)[C@]1(F)C[C@]2(C(N)=O)C(C)(C)C

48
C16H24BBrFNO3S
C 1.469 1.719 -2.014
Br 3.349 1.176 -2.257
C 0.234 2.934 2.746
H 1.632 -1.008 -1.662
H -1.254 -3.424 -4.149
H -0.472 1.032 -2.507
H 4.416 0.143 1.894
H -2.293 2.678 3.719
C -1.754 2.896 1.212
F 0.612 -1.559 0.486
C -1.063 0.111 0.342
C -1.850 1.747 3.364
C 0.290 -0.372 -0.181
S 1.078 2.314 -0.379
H -2.649 2.344 0.923
H -1.326 1.285 4.198
C 0.979 0.778 0.623
C -0.272 -0.310 2.659
C 0.605 -0.635 -1.635
H 0.816 -1.023 4.174
H -1.494 0.851 -0.327
C 0.541 0.621 -2.500
O -1.199 -1.078 2.827
C 0.397 -4.797 -4.168
H 1.655 0.117 3.212
H -1.219 3.182 0.313
B -0.335 -1.767 -2.220
H 0.813 2.384 3.487
H 0.914 3.283 1.969
N 0.775 -0.253 3.528
H -2.080 3.807 1.716
O -1.686 -1.609 -2.085
H -1.782 -0.665 0.578
C -0.339 0.762 1.547
C -0.529 -3.849 -3.448
H -2.652 1.079 3.053
H 0.807 0.370 -3.528
H -0.170 -5.611 -4.617
H -0.182 3.815 3.238
O 0.249 -2.806 -2.869
H -2.213 -2.321 -2.450
C 2.303 0.515 1.155
C -0.908 2.078 2.194
H 1.383 2.608 -2.633
H 1.121 -5.216 -3.472
H -1.076 -4.373 -2.661
C 3.423 0.319 1.558
H 0.937 -4.272 -4.953

Structure: C#C[C@@]12S[C@@H](Br)C[C@H](B(O)OCC)[C@]1(F)C[C@]2(C(N)=O)C(C)(C)C